Computed positions (Å), relaxed molecules. Atoms in the order of the SMILES, hydrogens last

CS/C=N/C(=O)CC=O

atom	x (Å)	y (Å)	z (Å)
C1	0.660	-0.399	-2.899
S2	1.515	1.028	-2.222
C3	1.237	0.782	-0.543
N4	0.550	-0.185	-0.069
C5	0.502	-0.244	1.339
O6	1.452	-0.050	2.059
C7	-0.860	-0.615	1.868
C8	-1.819	0.547	1.779
O9	-1.513	1.648	1.396
H10	0.759	-0.333	-3.980
H11	-0.386	-0.372	-2.613
H12	1.116	-1.314	-2.534
H13	1.697	1.540	0.092
H14	-1.280	-1.446	1.299
H15	-0.783	-0.916	2.913
H16	-2.848	0.330	2.111

Bonds of each atom but hydrogen, with their lengths:
C1: S2 1.796, H10 1.088, H11 1.085, H12 1.086
S2: C1 1.796, C3 1.720
C3: S2 1.720, N4 1.277, H13 1.091
N4: C3 1.277, C5 1.410
C5: N4 1.410, O6 1.208, C7 1.507
O6: C5 1.208
C7: C5 1.507, C8 1.509, H14 1.091, H15 1.090
C8: C7 1.509, O9 1.205, H16 1.103
O9: C8 1.205

Angles: C1–S2–C3 100°, S2–C3–N4 124°, C3–N4–C5 115°, N4–C5–O6 124°, N4–C5–C7 113°, O6–C5–C7 123°, C5–C7–C8 111°, C7–C8–O9 124°

C=C[C@H](CC(=O)O)C[C@H](C=C)[C@@H]1CO1

atom	x (Å)	y (Å)	z (Å)
C1	-1.956	-1.945	1.267
C2	-1.805	-0.861	0.507
C3	-0.872	0.265	0.841
C4	-1.622	1.586	1.123
C5	-2.117	2.259	-0.126
O6	-1.604	3.211	-0.653
O7	-3.218	1.663	-0.635
C8	0.176	0.472	-0.257
C9	1.148	-0.700	-0.381
C10	2.093	-0.749	0.784
C11	2.200	-1.774	1.627
C12	1.947	-0.658	-1.666
C13	2.224	0.570	-2.411
O14	1.238	-0.364	-2.869
H15	-2.640	-2.735	0.994
H16	-1.396	-2.064	2.187
H17	-2.376	-0.765	-0.410
H18	-0.358	0.005	1.769
H19	-2.464	1.391	1.786
H20	-0.942	2.286	1.602
H21	-3.437	2.149	-1.440
H22	0.733	1.389	-0.042
H23	-0.323	0.620	-1.218
H24	0.572	-1.631	-0.397
H25	2.720	0.126	0.924
H26	1.586	-2.658	1.511
H27	2.901	-1.758	2.449
H28	2.656	-1.473	-1.773
H29	3.112	0.628	-3.027
H30	1.823	1.513	-2.064

Bonds of each atom but hydrogen, with their lengths:
C1: C2 1.332, H15 1.080, H16 1.084
C2: C1 1.332, C3 1.500, H17 1.085
C3: C2 1.500, C4 1.545, C8 1.532, H18 1.092
C4: C3 1.545, C5 1.503, H19 1.089, H20 1.087
C5: C4 1.503, O6 1.203, O7 1.351
O6: C5 1.203
O7: C5 1.351, H21 0.965
C8: C3 1.532, C9 1.528, H22 1.094, H23 1.093
C9: C8 1.528, C10 1.501, C12 1.514, H24 1.095
C10: C9 1.501, C11 1.331, H25 1.086
C11: C10 1.331, H26 1.083, H27 1.080
C12: C9 1.514, C13 1.463, O14 1.427, H28 1.086
C13: C12 1.463, O14 1.433, H29 1.082, H30 1.082
O14: C12 1.427, C13 1.433

Angles: C1–C2–C3 124°, C2–C3–C4 112°, C2–C3–C8 112°, C4–C3–C8 110°, C3–C4–C5 113°, C4–C5–O6 125°, C4–C5–O7 113°, O6–C5–O7 122°, C3–C8–C9 113°, C8–C9–C10 111°, C8–C9–C12 113°, C10–C9–C12 109°, C9–C10–C11 125°, C9–C12–C13 124°, C9–C12–O14 117°, C13–C12–O14 59°, C12–C13–O14 59°, C12–O14–C13 62°